Bond strengths, computed (gas phase, 298.15 K, from a machine-learned potential, ±2 kJ/mol)

CC(C)CC(=O)N(C)CCN:

| bond | radicals formed | bond dissociation enthalpy (kJ/mol) |
| --- | --- | --- |
| C-C | methyl radical ([CH3]) + C[CH]CC(=O)N(C)CCN | 371.3 |
| C-C | isopropyl radical (C[CH]C) + [CH2]C(=O)N(C)CCN | 355.7 |
| C-C | [CH2]C(C)C + CN([C]=O)CCN | 357.8 |
| C-N | CC(C)C[C]=O + C[N]CCN | 374.5 |
| C-N | CC(C)CC(=O)[N]CCN + methyl radical ([CH3]) | 366.8 |
| C-N | C[N]C(=O)CC(C)C + [CH2]CN | 378.7 |
| C-C | [CH2]N(C)C(=O)CC(C)C + [CH2]N | 312.5 |
| C-N | [CH2]CN(C)C(=O)CC(C)C + amino radical ([NH2]) | 363.9 |
| C-H | [CH2]C(C)CC(=O)N(C)CCN + hydrogen atom ([H]) | 425.3 |
| C-H | C[C](C)CC(=O)N(C)CCN + hydrogen atom ([H]) | 402.8 |
| C-H | CC(C)[CH]C(=O)N(C)CCN + hydrogen atom ([H]) | 396.2 |
| C-H | [CH2]N(CCN)C(=O)CC(C)C + hydrogen atom ([H]) | 383.1 |
| C-H | CC(C)CC(=O)N(C)[CH]CN + hydrogen atom ([H]) | 398.3 |
| C-H | CC(C)CC(=O)N(C)C[CH]N + hydrogen atom ([H]) | 376.0 |
| N-H | CC(C)CC(=O)N(C)CC[NH] + hydrogen atom ([H]) | 420.5 |

CC(C)CC(=O)N(C)CCO:

| bond | radicals formed | bond dissociation enthalpy (kJ/mol) |
| --- | --- | --- |
| C-C | methyl radical ([CH3]) + C[CH]CC(=O)N(C)CCO | 369.3 |
| C-C | isopropyl radical (C[CH]C) + [CH2]C(=O)N(C)CCO | 356.0 |
| C-C | [CH2]C(C)C + CN([C]=O)CCO | 365.3 |
| C-N | CC(C)C[C]=O + C[N]CCO | 377.7 |
| C-N | CC(C)CC(=O)[N]CCO + methyl radical ([CH3]) | 369.5 |
| C-N | C[N]C(=O)CC(C)C + [CH2]CO | 384.5 |
| C-C | [CH2]N(C)C(=O)CC(C)C + [CH2]O | 336.5 |
| C-O | [CH2]CN(C)C(=O)CC(C)C + hydroxyl radical ([OH]) | 405.8 |
| C-H | [CH2]C(C)CC(=O)N(C)CCO + hydrogen atom ([H]) | 425.7 |
| C-H | C[C](C)CC(=O)N(C)CCO + hydrogen atom ([H]) | 403.1 |
| C-H | CC(C)[CH]C(=O)N(C)CCO + hydrogen atom ([H]) | 395.7 |
| C-H | [CH2]N(CCO)C(=O)CC(C)C + hydrogen atom ([H]) | 386.7 |
| C-H | CC(C)CC(=O)N(C)[CH]CO + hydrogen atom ([H]) | 395.5 |
| C-H | CC(C)CC(=O)N(C)C[CH]O + hydrogen atom ([H]) | 385.4 |
| O-H | CC(C)CC(=O)N(C)CC[O] + hydrogen atom ([H]) | 442.6 |

CC(C)CC(=O)N(C)CCc1ccccc1:

| bond | radicals formed | bond dissociation enthalpy (kJ/mol) |
| --- | --- | --- |
| C-C | methyl radical ([CH3]) + C[CH]CC(=O)N(C)CCc1ccccc1 | 371.6 |
| C-C | isopropyl radical (C[CH]C) + [CH2]C(=O)N(C)CCc1ccccc1 | 357.6 |
| C-C | [CH2]C(C)C + CN([C]=O)CCc1ccccc1 | 361.6 |
| C-N | CC(C)C[C]=O + C[N]CCc1ccccc1 | 385.0 |
| C-N | CC(C)CC(=O)[N]CCc1ccccc1 + methyl radical ([CH3]) | 377.2 |
| C-N | C[N]C(=O)CC(C)C + [CH2]Cc1ccccc1 | 385.4 |
| C-C | [CH2]N(C)C(=O)CC(C)C + benzyl radical ([CH2]c1ccccc1) | 298.2 |
| C-C | [CH2]CN(C)C(=O)CC(C)C + phenyl radical ([c]1ccccc1) | 441.3 |
| C-H | [CH2]C(C)CC(=O)N(C)CCc1ccccc1 + hydrogen atom ([H]) | 425.3 |
| C-H | C[C](C)CC(=O)N(C)CCc1ccccc1 + hydrogen atom ([H]) | 402.9 |
| C-H | CC(C)[CH]C(=O)N(C)CCc1ccccc1 + hydrogen atom ([H]) | 396.3 |
| C-H | [CH2]N(CCc1ccccc1)C(=O)CC(C)C + hydrogen atom ([H]) | 387.5 |
| C-H | CC(C)CC(=O)N(C)[CH]Cc1ccccc1 + hydrogen atom ([H]) | 396.4 |
| C-H | CC(C)CC(=O)N(C)C[CH]c1ccccc1 + hydrogen atom ([H]) | 375.3 |
| C-H | CC(C)CC(=O)N(C)CCc1[c]cccc1 + hydrogen atom ([H]) | 470.0 |
| C-H | CC(C)CC(=O)N(C)CCc1c[c]ccc1 + hydrogen atom ([H]) | 470.6 |
| C-H | CC(C)CC(=O)N(C)CCc1cc[c]cc1 + hydrogen atom ([H]) | 472.1 |